Isomers, computed (gas phase, 298.15 K)

**C18H22N2OS (±1.3 kJ/mol)**

isomer	ΔH relative to the lowest isomer listed (kJ/mol)
Cc1c(NO)cc2cnccc2c1C[C@@]12CCC[C@H]1CCS2	48
Cc1c(NO)cc2cnccc2c1C[C@@]12CCC[C@@H]1CCS2	0

**C16H30N2O2S (±1.3 kJ/mol)**

isomer	ΔH relative to the lowest isomer listed (kJ/mol)
CC(C)[C@@]1(CSC2CCCCC2)C[C@@H](N)[C@@H](C(N)=O)CO1	28
CC(C)[C@@]1(CSC2CCCCC2)C[C@H](N)[C@H](C(N)=O)CO1	9
CC(C)[C@@]1(CSC2CCCCC2)C[C@@H](N)[C@H](C(N)=O)CO1	0

**C11H20N2O2 (±1 kJ/mol)**

isomer	ΔH relative to the lowest isomer listed (kJ/mol)
C[C@@]12CCC[C@@H]1N[C@H](C(=O)O)[C@H](CN)C2	10
C[C@@]12CCC[C@@H]1N[C@@H](C(=O)O)[C@H](CN)C2	5
C[C@@]12CCC[C@@H]1N[C@H](C(=O)O)[C@@H](CN)C2	1
C[C@@]12CCC[C@@H]1N[C@@H](C(=O)O)[C@@H](CN)C2	0

**C11H17N5O3 (±1.2 kJ/mol)**

isomer	ΔH relative to the lowest isomer listed (kJ/mol)
CC(C)(C)[C@@H]1OCC[C@@H]1/C(=N\c1cn[nH]n1)[N+](=O)[O-]	26
CC(C)(C)[C@@H]1OCC[C@@H]1/C(=N/c1cn[nH]n1)[N+](=O)[O-]	18
CC(C)(C)[C@@H]1OCC[C@H]1/C(=N/c1cn[nH]n1)[N+](=O)[O-]	1
CC(C)(C)[C@@H]1OCC[C@H]1/C(=N\c1cn[nH]n1)[N+](=O)[O-]	0

**C12H18BrN3OS (±1.2 kJ/mol)**

isomer	ΔH relative to the lowest isomer listed (kJ/mol)
CN(c1ncns1)[C@@H]1CC[C@@H]2CC[C@H](Br)C[C@H]2O1	15
CN(c1ncns1)[C@@H]1CC[C@@H]2CC[C@@H](Br)C[C@H]2O1	2
CN(c1ncns1)[C@@H]1CC[C@@H]2CC[C@@H](Br)C[C@@H]2O1	2
CN(c1ncns1)[C@@H]1CC[C@H]2CC[C@@H](Br)C[C@@H]2O1	0

**C4H9BrO2S (±1.5 kJ/mol)**

isomer	ΔH relative to the lowest isomer listed (kJ/mol)
COC(S)(CBr)OC	73
CO[C@@](O)(CBr)SC	24
CC[C@@H](Br)S(C)(=O)=O	10
CS(=O)(=O)CCCBr	2
C[C@@H](CBr)S(C)(=O)=O	2
CS[C@@H](O)[C@H](O)CBr	1
C[C@@H](Br)CS(C)(=O)=O	0

**C11H20N4O5Si (±1.3 kJ/mol)**

isomer	ΔH relative to the lowest isomer listed (kJ/mol)
C[Si](C)(C)N1CO[C@@H](OC(=O)c2nnco2)[C@@H](O)[C@H]1CN	10
C[Si](C)(C)N1CO[C@@H](OC(=O)c2nnco2)[C@H](O)[C@H]1CN	4
C[Si](C)(C)N1CO[C@@H](OC(=O)c2nnco2)[C@@H](O)[C@@H]1CN	0

**C11H13N5O3S (±4 kJ/mol)**

isomer	ΔH relative to the lowest isomer listed (kJ/mol)
O=S(=O)(N[C@@H]1C[C@H]1CNc1cnno1)c1ccncc1	81
CC(=O)Nc1c(/N=C/[C@@H]2CCSC2)ncnc1[N+](=O)[O-]	41
CN(C)c1nncc(S(=O)(=O)c2cc(CO)ccn2)n1	0